# Deprotonation enthalpies of C#Cc1ncccc1S (calculated, gas phase, 298.15 K, ±0.5 kcal/mol)

ion formed	atom	deprotonation enthalpy (kcal/mol)
C#Cc1ncccc1[S-]	S	333.7
[C-]#Cc1ncccc1S	C	359.7